Electron affinities of radicals, calculated (isolated molecules, 298.15 K, ±0.5 kcal/mol)

radical,anion,electron affinity (kcal/mol)
[NH]CNC(=O)C(N)C(F)(F)F,[NH-]CNC(=O)C(N)C(F)(F)F,39.1
NC[N]C(=O)C(N)C(F)(F)F,NC[N-]C(=O)C(N)C(F)(F)F,77.1
NCNC(=O)[C](N)C(F)(F)F,NCNC(=O)[C-](N)C(F)(F)F,43.1
[NH]C(C(=O)NCN)C(F)(F)F,[NH-]C(C(=O)NCN)C(F)(F)F,52.0